# Reaction energies, calculated (gas phase, 298.15 K, from a machine-learned potential, ±2 kJ/mol)

reaction: type | reaction enthalpy (kJ/mol) | ΔG (kJ/mol)
- NC(=O)CC(Cl)CS + Cl (hydrogen chloride) = NC(=O)CCCS + ClCl (chlorine): reverse of the chlorination of a saturated carbon | 134 | 128
- CC(N)=O (acetamide) + CCCS = NC(=O)CCCS + C (methane): reverse of the exchange of groups with methane | -14 | 2
- N (ammonia) + O=C(O)CCCS = NC(=O)CCCS + O (water): reverse of the hydrolysis of the C(=O)-N bond | -1 | -1
- NC(=O)C(Cl)CCS + Cl (hydrogen chloride) = NC(=O)CCCS + ClCl (chlorine): reverse of the chlorination of a saturated carbon | 125 | 122